## Computed geometry (isolated molecules, Å, at the energy minimum)

19
C5H8O4S2
H -0.2652 -1.4354 -1.5763
H -1.2905 1.2881 2.1854
H -2.7595 1.4622 1.1615
C -0.4964 0.4735 -0.5379
O 2.6253 1.0329 0.7400
O -2.5938 -1.0101 -0.1287
C 0.2695 -0.4999 -1.4357
S 2.9914 -0.8088 -1.8269
C 1.6861 0.5974 0.1559
H 0.4268 -0.0339 -2.4073
H 1.5580 -1.5031 -0.0119
H -2.7143 0.2406 2.4631
H 3.9220 -0.5321 -0.9051
O 0.4638 1.2251 0.1811
C -2.1282 0.7773 1.7204
S -1.5096 -0.4576 0.6278
H -1.1539 1.1546 -1.0728
C 1.5922 -0.6562 -0.6945
O -0.6236 -1.3146 1.3620
SMILES: CS(=O)(=O)[C@@H]1C[C@@H](S)C(=O)O1

31
C11H14BClO4
O -1.7747 -3.7246 4.1629
H 2.9802 3.7907 -2.2107
C -2.1842 -1.9787 2.3915
B -1.5492 -3.3510 2.8746
O -0.8353 -4.1507 2.0479
H -2.5063 1.9385 -0.1006
O -1.0604 -2.0626 0.2722
H 0.9671 -0.4681 0.4698
H 1.8681 2.9771 -0.1531
C -0.8499 0.5816 0.0708
C 2.6284 1.9701 -3.2815
H -1.1920 2.5183 0.9317
C 1.4737 0.2393 -2.0960
C -1.5148 -1.3993 1.1849
C 2.0941 0.6884 -3.2547
C 1.9277 2.3332 -1.0209
C -1.4255 1.9759 0.0159
H 2.1684 0.0565 -4.1272
H -1.0018 2.5172 -0.8280
C 1.3797 1.0537 -0.9664
C 0.6643 0.5573 0.2591
H 1.0592 -0.7607 -2.0667
O -1.4746 -0.0653 1.2069
H -3.2140 -2.2019 2.0918
H -1.3843 -4.5806 4.3532
H -1.1123 0.0140 -0.8212
Cl 3.4024 2.5404 -4.7217
H -2.2485 -1.2412 3.1868
H -0.7588 -3.7377 1.1756
H 0.9189 1.1708 1.1250
C 2.5545 2.7992 -2.1718
SMILES: C[C@@H](Cc1ccc(Cl)cc1)OC(=O)CB(O)O